Conformers (calculated, isolated molecules, atoms numbered as in the SMILES, hydrogens last, ±0.1 kcal/mol)

CN(CC1CC1)C(=O)CC1CC1:

conformer  shape                                                                                          energy above the lowest (kcal/mol)
1          C1-N2-C3-C4 -68°; N2-C3-C4-C5 -146°; C1-N2-C7-O8 172°; N2-C7-C9-C10 175°; C7-C9-C10-C11 -159°  0.00
2          C1-N2-C3-C4 69°; N2-C3-C4-C5 148°; C1-N2-C7-O8 -169°; N2-C7-C9-C10 173°; C7-C9-C10-C11 -88°    0.11
3          C1-N2-C3-C4 -67°; N2-C3-C4-C5 -146°; C1-N2-C7-O8 172°; N2-C7-C9-C10 -79°; C7-C9-C10-C11 -74°   0.22
4          C1-N2-C3-C4 -70°; N2-C3-C4-C5 -146°; C1-N2-C7-O8 176°; N2-C7-C9-C10 -88°; C7-C9-C10-C11 29°    0.29
5          C1-N2-C3-C4 -74°; N2-C3-C4-C5 89°; C1-N2-C7-O8 -5°; N2-C7-C9-C10 -174°; C7-C9-C10-C11 89°      0.39

CC(=O)NC(=O)CCC(=O)[SiH3]:

conformer  shape                                                                                                                 energy above the lowest (kcal/mol)
1          C1-C2-N4-C5 1°; C2-N4-C5-O6 -1°; N4-C5-C7-C8 -158°; C5-C7-C8-C9 66°; C7-C8-C9-O10 5°                                  0.00
2          C1-C2-N4-C5 -178°; C2-N4-C5-O6 179°; N4-C5-C7-C8 -177°; C5-C7-C8-C9 -61°; C7-C8-C9-O10 -58°                           0.26
3          C1-C2-N4-C5 -4°; C2-N4-C5-O6 0°; N4-C5-C7-C8 81°; C5-C7-C8-C9 -83°; C7-C8-C9-O10 0°; hydrogen bond N4-H···O10 2.10 Å  0.46
4          C1-C2-N4-C5 -4°; C2-N4-C5-O6 0°; N4-C5-C7-C8 80°; C5-C7-C8-C9 -84°; C7-C8-C9-O10 1°; hydrogen bond N4-H···O10 2.09 Å  0.47
5          C1-C2-N4-C5 0°; C2-N4-C5-O6 -1°; N4-C5-C7-C8 -176°; C5-C7-C8-C9 -178°; C7-C8-C9-O10 0°                                1.18

N[C@@H]1[C@@H](Cl)[C@]1(CCO)Oc1ccccc1:

conformer  shape                                                                                         energy above the lowest (kcal/mol)
1          H16-N1-C2-C3 -77°; C3-C5-C6-C7 153°; C5-C6-C7-O8 -61°; C6-C7-O8-H24 68°; C3-C5-O9-C10 78°     0.00
2          H16-N1-C2-C3 51°; C3-C5-C6-C7 147°; C5-C6-C7-O8 70°; C6-C7-O8-H24 -54°; C3-C5-O9-C10 73°      0.84
3          H16-N1-C2-C3 46°; C3-C5-C6-C7 154°; C5-C6-C7-O8 -62°; C6-C7-O8-H24 -179°; C3-C5-O9-C10 76°    1.38
4          H16-N1-C2-C3 -67°; C3-C5-C6-C7 149°; C5-C6-C7-O8 -177°; C6-C7-O8-H24 -67°; C3-C5-O9-C10 74°   2.11
5          H16-N1-C2-C3 -72°; C3-C5-C6-C7 -83°; C5-C6-C7-O8 178°; C6-C7-O8-H24 178°; C3-C5-O9-C10 -156°  2.59

N[C@@H]1[C@H](Cl)[C@]1(CCO)Oc1ccccc1:

conformer  shape                                                                                        energy above the lowest (kcal/mol)
1          H16-N1-C2-C3 -79°; C3-C5-C6-C7 154°; C5-C6-C7-O8 -59°; C6-C7-O8-H24 68°; C3-C5-O9-C10 88°    0.00
2          H16-N1-C2-C3 -73°; C3-C5-C6-C7 -90°; C5-C6-C7-O8 56°; C6-C7-O8-H24 -72°; C3-C5-O9-C10 -157°  0.78
3          H16-N1-C2-C3 55°; C3-C5-C6-C7 153°; C5-C6-C7-O8 -174°; C6-C7-O8-H24 -175°; C3-C5-O9-C10 86°  1.85
4          H16-N1-C2-C3 141°; C3-C5-C6-C7 144°; C5-C6-C7-O8 68°; C6-C7-O8-H24 -50°; C3-C5-O9-C10 82°    1.99

C[Si](C)(C)C(=O)c1nnc(NN)[nH]1:

conformer  shape                                                                          energy above the lowest (kcal/mol)
1          C1-Si2-C5-O6 -2°; Si2-C5-C7-N8 0°; N9-C10-N11-N12 155°; C10-N11-N12-H24 -94°   0.00
2          C1-Si2-C5-O6 -121°; Si2-C5-C7-N8 0°; N9-C10-N11-N12 10°; C10-N11-N12-H24 -88°  0.76
3          C1-Si2-C5-O6 116°; Si2-C5-C7-N8 0°; N9-C10-N11-N12 148°; C10-N11-N12-H24 88°   2.29

CSc1cccc(CC(F)(F)F)c1:

conformer  shape                                                  energy above the lowest (kcal/mol)
1          C1-S2-C3-C4 -3°; C6-C7-C8-C9 91°; C7-C8-C9-F10 61°     0.00
2          C1-S2-C3-C4 122°; C6-C7-C8-C9 -94°; C7-C8-C9-F10 -61°  0.83
3          C1-S2-C3-C4 -96°; C6-C7-C8-C9 92°; C7-C8-C9-F10 -179°  0.96
4          C1-S2-C3-C4 -59°; C6-C7-C8-C9 86°; C7-C8-C9-F10 60°    0.97
5          C1-S2-C3-C4 126°; C6-C7-C8-C9 86°; C7-C8-C9-F10 180°   1.14